# Electron affinities of radicals (computed, gas phase, 298.15 K, ±0.4 kcal/mol)

radical: anion, electron affinity (kcal/mol)
- FC1=NC=C[N]1: Fc1ncc[n-]1, 63.7